Enthalpies of homolysis (computed, isolated molecules, 298.15 K, ±0.4 kcal/mol):

C=C(C)NC(N)=O

| bond | radicals formed | enthalpy of homolysis (kcal/mol) |
| --- | --- | --- |
| C-C | C=[C]NC(N)=O + [CH3] (methyl radical) | 97.2 |
| C-N | C=[C]C + [NH]C(N)=O | 102.7 |
| C-N | C=C(C)[NH] + N[C]=O | 79.6 |
| C-N | C=C(C)N[C]=O + [NH2] (amino radical) | 95.4 |
| C-H | [CH]=C(C)NC(N)=O + [H] (hydrogen atom) | 113.7 |
| C-H | [CH2]C(=C)NC(N)=O + [H] (hydrogen atom) | 90.0 |
| N-H | C=C(C)[N]C(N)=O + [H] (hydrogen atom) | 90.1 |
| N-H | C=C(C)NC([NH])=O + [H] (hydrogen atom) | 106.2 |

NCc1cc(O)[nH]n1

| bond | radicals formed | enthalpy of homolysis (kcal/mol) |
| --- | --- | --- |
| C-N | [NH2] (amino radical) + [CH2]c1cc(O)[nH]n1 | 75.2 |
| C-C | [CH2]N + Oc1c[c]n[nH]1 | 100.8 |
| C-O | NCc1c[c][nH]n1 + [OH] (hydroxyl radical) | 115.4 |
| N-H | [NH]Cc1cc(O)[nH]n1 + [H] (hydrogen atom) | 100.1 |
| C-H | N[CH]c1cc(O)[nH]n1 + [H] (hydrogen atom) | 81.2 |
| C-H | NCc1[c]c(O)[nH]n1 + [H] (hydrogen atom) | 120.7 |
| O-H | NCc1cc([O])[nH]n1 + [H] (hydrogen atom) | 76.0 |
| N-H | NCC1=N[N]C(O)=C1 + [H] (hydrogen atom) | 93.2 |